## Calculated bond lengths and angles (isolated molecules, atoms numbered as in the SMILES, hydrogens last)

### C#CCC(=O)OCN(C)C

| bond | length (Å) |
| --- | --- |
| C1#C2 | 1.204 |
| C2-C3 | 1.459 |
| C3-C4 | 1.518 |
| C4=O5 | 1.205 |
| C4-O6 | 1.330 |
| O6-C7 | 1.471 |
| C7-N8 | 1.408 |
| N8-C9 | 1.453 |
| N8-C10 | 1.454 |

| angle | value (degrees) |
| --- | --- |
| C1-C2-C3 | 179.2 |
| C2-C3-C4 | 114.0 |
| C3-C4-O5 | 123.4 |
| C3-C4-O6 | 112.0 |
| O5-C4-O6 | 124.6 |
| C4-O6-C7 | 115.1 |
| O6-C7-N8 | 110.0 |
| C7-N8-C9 | 113.5 |
| C7-N8-C10 | 113.4 |
| C9-N8-C10 | 112.0 |

### CC(=O)Nc1cccc(/C=N/[C@@H]2NCCC[C@@H]2C=O)c1

| bond | length (Å) |
| --- | --- |
| C1-C2 | 1.511 |
| C2=O3 | 1.215 |
| C2-N4 | 1.370 |
| N4-C5 | 1.406 |
| C5:C6 | 1.395 |
| C6:C7 | 1.390 |
| C7:C8 | 1.386 |
| C8:C9 | 1.395 |
| C9-C10 | 1.472 |
| C10=N11 | 1.272 |
| N11-C12 | 1.450 |
| C12-N13 | 1.454 |
| N13-C14 | 1.461 |
| C14-C15 | 1.527 |
| C15-C16 | 1.525 |
| C16-C17 | 1.540 |
| C17-C18 | 1.506 |
| C18=O19 | 1.209 |
| C9:C20 | 1.395 |
| C20:C5 | 1.395 |
| C17-C12 | 1.533 |

| angle | value (degrees) |
| --- | --- |
| C1-C2-O3 | 122.0 |
| C1-C2-N4 | 114.0 |
| O3-C2-N4 | 124.0 |
| C2-N4-C5 | 128.8 |
| N4-C5-C6 | 117.1 |
| N4-C5-C20 | 123.4 |
| C6-C5-C20 | 119.5 |
| C5-C6-C7 | 120.4 |
| C6-C7-C8 | 120.4 |
| C7-C8-C9 | 119.3 |
| C8-C9-C10 | 121.4 |
| C8-C9-C20 | 120.7 |
| C10-C9-C20 | 117.9 |
| C9-C10-N11 | 121.4 |

### CC(=O)Nc1cccc(/C=N/[C@@H]2NCCC[C@H]2C=O)c1

| bond | length (Å) |
| --- | --- |
| C1-C2 | 1.511 |
| C2=O3 | 1.215 |
| C2-N4 | 1.370 |
| N4-C5 | 1.406 |
| C5:C6 | 1.399 |
| C6:C7 | 1.390 |
| C7:C8 | 1.389 |
| C8:C9 | 1.393 |
| C9-C10 | 1.469 |
| C10=N11 | 1.272 |
| N11-C12 | 1.448 |
| C12-N13 | 1.455 |
| N13-C14 | 1.457 |
| C14-C15 | 1.525 |
| C15-C16 | 1.522 |
| C16-C17 | 1.537 |
| C17-C18 | 1.505 |
| C18=O19 | 1.208 |
| C9:C20 | 1.392 |
| C20:C5 | 1.391 |
| C17-C12 | 1.532 |

| angle | value (degrees) |
| --- | --- |
| C1-C2-O3 | 122.3 |
| C1-C2-N4 | 113.7 |
| O3-C2-N4 | 124.0 |
| C2-N4-C5 | 129.0 |
| N4-C5-C6 | 123.3 |
| N4-C5-C20 | 116.8 |
| C6-C5-C20 | 119.9 |
| C5-C6-C7 | 119.1 |
| C6-C7-C8 | 121.2 |
| C7-C8-C9 | 119.6 |
| C8-C9-C10 | 119.4 |
| C8-C9-C20 | 119.7 |
| C10-C9-C20 | 120.9 |
| C9-C10-N11 | 122.2 |

### CC(=O)Nc1cccc(/C=N\[C@@H]2NCCC[C@@H]2C=O)c1

| bond | length (Å) |
| --- | --- |
| C1-C2 | 1.511 |
| C2=O3 | 1.215 |
| C2-N4 | 1.371 |
| N4-C5 | 1.406 |
| C5:C6 | 1.395 |
| C6:C7 | 1.391 |
| C7:C8 | 1.389 |
| C8:C9 | 1.396 |
| C9-C10 | 1.489 |
| C10=N11 | 1.273 |
| N11-C12 | 1.468 |
| C12-N13 | 1.453 |
| N13-C14 | 1.464 |
| C14-C15 | 1.520 |
| C15-C16 | 1.524 |
| C16-C17 | 1.528 |
| C17-C18 | 1.504 |
| C18=O19 | 1.208 |
| C9:C20 | 1.392 |
| C20:C5 | 1.396 |
| C17-C12 | 1.526 |

| angle | value (degrees) |
| --- | --- |
| C1-C2-O3 | 121.7 |
| C1-C2-N4 | 114.3 |
| O3-C2-N4 | 124.0 |
| C2-N4-C5 | 128.7 |
| N4-C5-C6 | 123.6 |
| N4-C5-C20 | 116.9 |
| C6-C5-C20 | 119.5 |
| C5-C6-C7 | 118.9 |
| C6-C7-C8 | 121.8 |
| C7-C8-C9 | 119.1 |
| C8-C9-C10 | 123.0 |
| C8-C9-C20 | 119.4 |
| C10-C9-C20 | 117.5 |
| C9-C10-N11 | 129.6 |